**Geometry (computed, isolated molecules, Å, at the energy minimum)**

C#C[C@]12N[C@H]1[C@H](CO)C[C@@H]2C(C)=O, C10H13NO2:

26
C#C[C@]12N[C@H]1[C@H](CO)C[C@@H]2C(C)=O
C -0.1202 1.1534 1.4563
H -2.3351 -1.0866 -3.5634
H -0.4839 1.5016 2.4244
C -1.2796 0.8717 0.5380
H 0.2315 -0.7118 2.4943
H 1.6516 2.3538 1.5187
C 0.2201 -1.0686 0.3714
C 1.3607 -2.3120 -1.5695
H 0.5213 4.0916 0.3536
C 0.5880 -0.2099 1.5995
H 1.1217 1.9385 -0.1167
H 1.7130 -3.1423 -0.9546
C 0.7755 2.2293 0.8759
O 2.0531 -0.1480 -0.8621
H -1.7805 1.6839 0.0319
C -1.9701 -0.9043 -2.5831
O 0.0124 3.4323 0.8265
H 1.6676 -0.0899 1.6787
C 1.2899 -1.0777 -0.7127
H -2.9835 -0.2515 0.5327
H 0.3702 -2.5764 -1.9374
N -2.0613 -0.3038 0.9526
H 2.0453 -2.1543 -2.3969
H 0.0149 -2.1018 0.6574
C -1.5526 -0.6834 -1.4727
C -1.0701 -0.4340 -0.1427

Rotational constants (GHz): 1.070, 0.693, 0.560

C#C[C@]12N[C@H]1[C@@H](CO)C[C@H]2C(C)=O, C10H13NO2:

26
C#C[C@]12N[C@H]1[C@@H](CO)C[C@H]2C(C)=O
H -1.5479 -3.3134 0.1995
C 0.7915 -0.9778 -0.8446
C -0.5441 -2.8910 0.1394
H 2.8981 2.9092 -2.4066
H -1.1903 1.1381 -1.4218
H 1.5161 -1.4112 -1.5191
H 0.0887 -3.6173 -0.3827
N 1.2776 -0.3475 0.4025
H -1.3196 -0.5743 1.0914
H 0.8166 2.5116 1.3422
H 2.2856 -0.2447 0.3506
H 0.0112 1.2136 2.1980
C 0.6876 0.4920 -0.6770
C 1.5536 1.4110 -1.3622
H -2.4549 -0.5280 -0.2525
C -0.1569 2.1624 1.6913
C -0.5773 -1.5950 -0.6606
O -2.0282 2.6945 0.3181
H 0.5197 -1.9630 1.4664
H -0.9802 -1.8158 -1.6528
O -0.0917 -2.7087 1.4674
C -1.0660 1.9823 0.5063
C -0.7709 0.8478 -0.4571
C 2.2697 2.2101 -1.9127
C -1.4009 -0.4794 0.0095
H -0.5870 2.8945 2.3671

Rotational constants (GHz): 1.098, 0.667, 0.515